Bonds broken and formed, computed (isolated molecules, 298.15 K, bond dissociation enthalpies in kJ/mol, ±2 kJ/mol):

CC1CCC(Br)C1 + CCl → C + CC1CC(Cl)C(Br)C1: ΔH -29.4 kJ/mol
  broken: H-C in CC1CCC(Br)C1 390.3, C-Cl in CCl 349.7
  formed: H-C in C 438.0, C-Cl in CC1CC(Cl)C(Br)C1 331.4